Proton affinities, computed (isolated molecules, 298.15 K, ±0.5 kcal/mol)

**COC1CC1C=CN**

ion formed: atom | proton affinity (kcal/mol)
COC1CC1C=C[NH3+]: N | 213.8

**COC=CC1CC1CF**

C[OH+]C=CC1CC1CF: O | 198.8

**CSC=CC1CC1**

C[SH+]C=CC1CC1: S | 204.8